# Acidities (calculated, gas phase, 298.15 K, ±0.02 eV)

## C#CCNC(=O)OC[N+](=O)[O-]

ion formed: atom | deprotonation enthalpy (eV)
- C#CC[N-]C(=O)OC[N+](=O)[O-]: N | 14.828
- C#CCNC(=O)O[CH-][N+](=O)[O-]: C | 14.964
- [C-]#CCNC(=O)OC[N+](=O)[O-]: C | 15.810

## C=Cc1nc(SC)c[nH]1

- C=Cc1nc(SC)c[n-]1: N | 14.695

## COC(=O)c1c(OC)cnc(O)c1C#N

- COC(=O)c1c(OC)cnc([O-])c1C#N: O | 14.247